Computed conformers (isolated molecules, atoms numbered as in the SMILES, hydrogens last, machine-learned potential, ±0.4 kJ/mol)

COC(=O)C(=O)/C=C\[C@@H](O)CC#N

conformer  shape                                                                                                                     ΔE (kJ/mol)
1          C1-O2-C3-O4 0°; O2-C3-C5-O6 -8°; C3-C5-C7-C8 -166°; C7-C8-C9-O10 157°; C8-C9-O10-H20 -176°                                0.0
2          C1-O2-C3-O4 0°; O2-C3-C5-O6 -1°; C3-C5-C7-C8 -167°; C7-C8-C9-O10 152°; C8-C9-O10-H20 66°                                  2.1
3          C1-O2-C3-O4 0°; O2-C3-C5-O6 -3°; C3-C5-C7-C8 164°; C7-C8-C9-O10 74°; C8-C9-O10-H20 -71°; hydrogen bond O10-H···O6 2.02 Å  3.3
4          C1-O2-C3-O4 0°; O2-C3-C5-O6 2°; C3-C5-C7-C8 178°; C7-C8-C9-O10 -43°; C8-C9-O10-H20 60°; hydrogen bond O10-H···O6 1.82 Å   3.6
5          C1-O2-C3-O4 0°; O2-C3-C5-O6 3°; C3-C5-C7-C8 164°; C7-C8-C9-O10 74°; C8-C9-O10-H20 -76°; hydrogen bond O10-H···O6 2.04 Å   5.0

CN(C)[C@@]12COCC[C@@]1(CO)[C@H](CC[C@@H](F)c1nnns1)C2

conformer  shape                                                                                                                                                                               ΔE (kJ/mol)
1          C1-N2-C4-C5 -160°; C8-C9-C10-O11 -32°; C9-C10-O11-H37 -44°; C9-C12-C13-C14 70°; C12-C13-C14-C15 -178°; hydrogen bond O11-H···O6 1.74 Å                                              0.0
2          C1-N2-C4-C5 75°; C8-C9-C10-O11 68°; C9-C10-O11-H37 -174°; C9-C12-C13-C14 -174°; C12-C13-C14-C15 175°                                                                                6.4
3          C1-N2-C4-C5 -47°; C8-C9-C10-O11 61°; C9-C10-O11-H37 -173°; C9-C12-C13-C14 93°; C12-C13-C14-C15 -60°                                                                                 15.3
4          C1-N2-C4-C5 62°; C8-C9-C10-O11 65°; C9-C10-O11-H37 -174°; C9-C12-C13-C14 -172°; C12-C13-C14-C15 -177°; N2 on C4 axial; C22 on C4 equatorial; C10 on C9 axial; C12 on C9 equatorial  17.6
5          C1-N2-C4-C5 61°; C8-C9-C10-O11 -164°; C9-C10-O11-H37 178°; C9-C12-C13-C14 -174°; C12-C13-C14-C15 176°                                                                               20.0

CN(C)[C@@]12COCC[C@@]1(CO)[C@H](CC[C@H](F)c1nnns1)C2

conformer  shape                                                                                                                                                                               ΔE (kJ/mol)
1          C1-N2-C4-C5 -160°; C8-C9-C10-O11 -34°; C9-C10-O11-H37 -42°; C9-C12-C13-C14 -174°; C12-C13-C14-C15 -178°; hydrogen bond O11-H···O6 1.74 Å                                            0.0
2          C1-N2-C4-C5 75°; C8-C9-C10-O11 -166°; C9-C10-O11-H37 -166°; C9-C12-C13-C14 72°; C12-C13-C14-C15 -159°                                                                               0.2
3          C1-N2-C4-C5 75°; C8-C9-C10-O11 -166°; C9-C10-O11-H37 170°; C9-C12-C13-C14 -170°; C12-C13-C14-C15 178°                                                                               2.6
4          C1-N2-C4-C5 75°; C8-C9-C10-O11 -167°; C9-C10-O11-H37 169°; C9-C12-C13-C14 -168°; C12-C13-C14-C15 -62°                                                                               4.1
5          C1-N2-C4-C5 -67°; C8-C9-C10-O11 64°; C9-C10-O11-H37 -177°; C9-C12-C13-C14 -171°; C12-C13-C14-C15 179°; N2 on C4 axial; C22 on C4 equatorial; C10 on C9 axial; C12 on C9 equatorial  12.4

CN(C)[C@@]12COCC[C@]1(CO)[C@@H](CC[C@@H](F)c1nnns1)C2

conformer  shape                                                                                                                                   ΔE (kJ/mol)
1          C1-N2-C4-C5 71°; C8-C9-C10-O11 174°; C9-C10-O11-H37 -60°; C9-C12-C13-C14 174°; C12-C13-C14-C15 179°; hydrogen bond O11-H···N2 1.99 Å    0.0
2          C1-N2-C4-C5 -53°; C8-C9-C10-O11 -60°; C9-C10-O11-H37 76°; C9-C12-C13-C14 -75°; C12-C13-C14-C15 154°                                     12.2
3          C1-N2-C4-C5 70°; C8-C9-C10-O11 170°; C9-C10-O11-H37 -53°; C9-C12-C13-C14 -73°; C12-C13-C14-C15 -92°; hydrogen bond O11-H···N2 1.91 Å    12.6
4          C1-N2-C4-C5 79°; C8-C9-C10-O11 60°; C9-C10-O11-H37 72°; C9-C12-C13-C14 79°; C12-C13-C14-C15 173°; hydrogen bond O11-H···N2 2.15 Å       24.8
5          C1-N2-C4-C5 -46°; C8-C9-C10-O11 -179°; C9-C10-O11-H37 -28°; C9-C12-C13-C14 -73°; C12-C13-C14-C15 -53°; hydrogen bond O11-H···N2 1.89 Å  38.1